Calculated positions (Å), displacements from the relaxed shape (Å), forces (eV/Å, ±0.009) and work on the way back, half of force times distance (eV), distorted molecules. Atoms in the order of the SMILES, hydrogens last

C=C(C)[C@H](O)[C@H](O)C=O

C1: at (-0.93, 1.75, -0.94); moved by (0.06, -0.05, -0.01); force (-0.62, -0.84, -0.63); work (-0.01)
C2: at (0.16, 0.79, -0.63); moved by (0.12, -0.19, 0.06); force (-8.09, 9.66, -18.36); work (1.95)
C3: at (1.04, 0.41, -1.70); moved by (0.08, -0.09, 0.07); force (0.84, 1.68, -3.92); work (0.18)
C4: at (0.48, 0.54, 0.49); moved by (0.18, 0.03, -0.23); force (1.11, -4.25, 24.53); work (2.78)
O5: at (1.75, 0.20, 0.89); moved by (0.11, 0.12, 0.06); force (2.17, 0.40, -2.44); work (-0.07)
C6: at (-0.46, -0.66, 1.01); moved by (0.18, -0.02, -0.12); force (-5.28, 0.67, 2.38); work (0.62)
O7: at (-0.28, -1.05, 2.36); moved by (-0.01, 0.02, -0.06); force (0.97, -4.40, -0.37); work (0.04)
C8: at (-0.68, -1.85, 0.13); moved by (-0.08, -0.05, -0.04); force (1.95, 4.27, 3.37); work (0.25)
O9: at (-0.51, -2.91, 0.56); moved by (-0.20, 0.00, 0.01); force (0.01, -5.56, 1.54); work (-0.01)
H10: at (-1.76, 2.10, -0.10); moved by (-0.14, -0.07, 0.03); force (2.60, -0.87, -2.14); work (0.18)
H11: at (-1.28, 2.14, -2.17); moved by (-0.05, 0.02, -0.24); force (1.35, -1.71, 4.01); work (0.53)
H12: at (1.09, -0.69, -1.74); moved by (0.06, -0.10, 0.04); force (0.44, 0.32, -0.44); work (0.01)
H13: at (2.07, 0.88, -1.51); moved by (0.10, 0.01, 0.08); force (-1.37, -1.08, -0.45); work (0.09)
H14: at (0.58, 0.92, -2.73); moved by (-0.03, 0.08, 0.01); force (1.47, -1.81, 2.55); work (0.08)
H15: at (0.08, 1.29, 1.50); moved by (-0.02, -0.04, 0.08); force (0.86, -1.14, -3.10); work (0.11)
H16: at (1.81, -0.28, 1.70); moved by (0.09, 0.04, 0.00); force (-0.81, -0.31, 0.76); work (0.04)
H17: at (-1.70, -0.20, 1.11); moved by (-0.03, 0.05, -0.02); force (3.29, -0.75, -1.08); work (0.06)
H18: at (-0.33, -2.25, 2.38); moved by (-0.16, -0.22, 0.02); force (0.30, 5.06, -0.72); work (0.59)
H19: at (-0.77, -1.57, -0.80); moved by (0.10, 0.03, 0.07); force (-1.17, 0.67, -5.47); work (0.24)

Sum of the work: 7.69 eV. Energy above the relaxed shape: 7.80 eV

C=C[C@H]1C(=O)OC[C@H]1OC(C)=O

C1: at (-1.49, 2.23, 1.76); moved by (-0.02, -0.02, -0.05); force (0.13, -0.77, 0.94); work (0.02)
C2: at (-1.34, 1.32, 0.78); moved by (-0.02, -0.05, -0.05); force (-0.60, 4.61, 1.86); work (0.16)
C3: at (-0.98, 0.01, 1.02); moved by (0.00, 0.07, -0.05); force (0.45, -5.41, 1.11); work (0.22)
C4: at (-1.90, -1.05, 0.44); moved by (0.04, 0.00, 0.04); force (-4.92, -1.05, -1.83); work (0.14)
O5: at (-3.14, -0.99, 0.22); moved by (-0.04, -0.08, 0.03); force (4.39, -0.02, 0.89); work (0.07)
O6: at (-1.20, -2.21, 0.12); moved by (0.06, -0.04, 0.04); force (-2.55, 0.99, 0.38); work (0.09)
C7: at (0.11, -2.04, 0.49); moved by (-0.02, 0.00, 0.06); force (1.99, -0.32, -4.05); work (0.14)
C8: at (0.33, -0.59, 0.55); moved by (-0.04, -0.04, -0.01); force (2.04, 2.98, 0.22); work (0.10)
O9: at (0.54, 0.04, -0.74); moved by (-0.03, 0.00, -0.01); force (1.33, -1.02, -0.28); work (0.02)
C10: at (1.82, -0.11, -1.29); moved by (0.01, 0.01, -0.04); force (-0.35, -1.14, 3.24); work (0.07)
C11: at (1.90, 0.52, -2.56); moved by (-0.03, -0.02, 0.03); force (-1.26, -1.96, -2.32); work (0.00)
O12: at (2.73, -0.67, -0.69); moved by (0.05, 0.06, -0.01); force (-1.30, 0.53, -0.63); work (0.01)
H13: at (-1.77, 3.27, 1.62); moved by (-0.05, -0.02, 0.01); force (0.10, -0.37, -0.29); work (0.00)
H14: at (-1.36, 1.93, 2.83); moved by (0.00, -0.03, -0.02); force (-0.15, 0.23, -1.05); work (-0.01)
H15: at (-1.43, 1.69, -0.18); moved by (0.01, 0.01, 0.02); force (-0.25, 0.28, -2.02); work (0.02)
H16: at (-1.03, -0.27, 2.08); moved by (-0.01, 0.00, -0.06); force (0.02, 0.41, 0.26); work (0.01)
H17: at (0.33, -2.52, 1.38); moved by (0.02, 0.03, 0.01); force (0.53, -1.07, 1.91); work (0.00)
H18: at (0.76, -2.44, -0.38); moved by (0.04, 0.06, -0.02); force (-0.77, 0.28, 1.69); work (0.02)
H19: at (1.18, -0.33, 1.20); moved by (-0.03, -0.02, 0.00); force (-0.35, -0.05, -0.29); work (-0.01)
H20: at (1.64, 1.50, -2.49); moved by (-0.04, -0.10, 0.01); force (-0.95, 2.67, 0.28); work (0.11)
H21: at (1.15, 0.03, -3.28); moved by (-0.07, -0.06, -0.01); force (1.17, 0.58, 0.80); work (0.06)
H22: at (2.89, 0.49, -2.89); moved by (-0.05, 0.07, 0.07); force (1.30, -0.36, -0.83); work (0.07)

Sum of the work: 1.32 eV. Energy above the relaxed shape: 1.26 eV